Computed effects of one substituent (gas phase, 298.15 K, from a machine-learned potential, ±2 kJ/mol)

Bond dissociation enthalpy:

substituent,molecule,product,bond dissociation enthalpy (kJ/mol)
vinyl,C=CCC(C)P(C)(C)=O,[CH2]C=C + C[CH]P(C)(C)=O,299
methylthio,CSCC(C)P(C)(C)=O,[CH2]SC + C[CH]P(C)(C)=O,330
H,CC(C)P(C)(C)=O,[CH3] + C[CH]P(C)(C)=O,362
aminomethyl,CC(CCN)P(C)(C)=O,C[CH]P(C)(C)=O + [CH2]CN,367
acetoxy,CC(=O)OCC(C)P(C)(C)=O,[CH2]OC(C)=O + C[CH]P(C)(C)=O,364
methoxycarbonyl,COC(=O)CC(C)P(C)(C)=O,[CH2]C(=O)OC + C[CH]P(C)(C)=O,348
hydroxy,CC(CO)P(C)(C)=O,C[CH]P(C)(C)=O + [CH2]O,364

Proton affinity:

substituent,molecule,product,proton affinity (kJ/mol)
methoxy,CON1CCN(OC(C)=O)CC1,CO[NH+]1CCN(OC(C)=O)CC1,914
cyano,CC(=O)ON1CCN(C#N)CC1,CC(=O)ON1CC[NH+](C#N)CC1,807
acetamido,CC(=O)NN1CCN(OC(C)=O)CC1,CC(=O)N[NH+]1CCN(OC(C)=O)CC1,936
hydroxymethyl,CC(=O)ON1CCN(CO)CC1,CC(=O)ON1CC[NH+](CO)CC1,936
trifluoromethyl,CC(=O)ON1CCN(C(F)(F)F)CC1,CC(=O)ON1CC[NH+](C(F)(F)F)CC1,848
methyl,CC(=O)ON1CCN(C)CC1,CC(=O)ON1CC[NH+](C)CC1,950
aminomethyl,CC(=O)ON1CCN(CN)CC1,CC(=O)ON1CC[NH+](CN)CC1,964
methylthio,CSN1CCN(OC(C)=O)CC1,CS[NH+]1CCN(OC(C)=O)CC1,916
amino,CC(=O)ON1CCN(N)CC1,CC(=O)ON1CC[NH+](N)CC1,925
cyclopropyl,CC(=O)ON1CCN(C2CC2)CC1,CC(=O)ON1CC[NH+](C2CC2)CC1,947
chloro,CC(=O)ON1CCN(Cl)CC1,CC(=O)ON1CC[NH+](Cl)CC1,876
isopropyl,CC(=O)ON1CCN(C(C)C)CC1,CC(=O)ON1CC[NH+](C(C)C)CC1,967

substituent,molecule,product,proton affinity (kJ/mol)
methoxy,COc1cccc(N(C)C)n1,COc1cccc(N(C)C)[nH+]1,973
aminomethyl,CN(C)c1cccc(CN)n1,CN(C)c1cccc(CN)[nH+]1,1013
amino,CN(C)c1cccc(N)n1,CN(C)c1cccc(N)[nH+]1,976
bromo,CN(C)c1cccc(Br)n1,CN(C)c1cccc(Br)[nH+]1,949
nitro,CN(C)c1cccc([N+](=O)[O-])n1,CN(C)c1cccc([N+](=O)[O-])[nH+]1,927
carboxy,CN(C)c1cccc(C(=O)O)n1,CN(C)c1cccc(C(=O)O)[nH+]1,965
hydroxymethyl,CN(C)c1cccc(CO)n1,CN(C)c1cccc(CO)[nH+]1,989
acetamido,CC(=O)Nc1cccc(N(C)C)n1,CC(=O)Nc1cccc(N(C)C)[nH+]1,999
methyl,Cc1cccc(N(C)C)n1,Cc1cccc(N(C)C)[nH+]1,987
vinyl,C=Cc1cccc(N(C)C)n1,C=Cc1cccc(N(C)C)[nH+]1,982
methoxycarbonyl,COC(=O)c1cccc(N(C)C)n1,COC(=O)c1cccc(N(C)C)[nH+]1,990
methylsulfonyl,CN(C)c1cccc(S(C)(=O)=O)n1,CN(C)c1cccc(S(C)(=O)=O)[nH+]1,949